# Bond dissociation enthalpies of CCOC(C)=N, computed (isolated molecules, 298.15 K, ±1.8 kJ/mol)

| bond | radicals formed | bond dissociation enthalpy (kJ/mol) |
| --- | --- | --- |
| C-O | [CH2]C + CC(=N)[O] | 335.5 |
| C-C | [CH3] + [CH2]OC(C)=N | 376.3 |
| C-C | CCO[C]=N + [CH3] | 397.0 |
| C-H | [CH2]C(=N)OCC + [H] | 402.5 |
| C-H | C[CH]OC(C)=N + [H] | 408.8 |
| N-H | CCOC(C)=[N] + [H] | 409.8 |
| C-O | CC[O] + C[C]=N | 410.5 |
| C-H | [CH2]COC(C)=N + [H] | 429.0 |